Reaction enthalpies from bond strengths, calculated (isolated molecules, 298.15 K, bond dissociation enthalpies in kcal/mol, machine-learned potential, ±0.5 kcal/mol)

C=CC1CCOC1=O + methane (C) → C=CC1CC(C)OC1=O + hydrogen ([H][H]): ΔH 7.6 kcal/mol
  broken: C-H in C=CC1CCOC1=O 97.4, C-H in methane (C) 104.7
  formed: C-C in C=CC1CC(C)OC1=O 90.4, H-H in hydrogen ([H][H]) 104.1